## Enthalpies of isomers of C16H21NOS2, computed (isolated molecules, 298.15 K, from a machine-learned potential, ±0.3 kcal/mol)

isomer	enthalpy above the lowest of these (kcal/mol)
O=C(N[C@H]1CC[C@H]2SC[C@@H]3CCCC[C@@]321)c1cccs1	0.0
O=C(N[C@H]1CC[C@H]2SC[C@H]3CCCC[C@@]321)c1cccs1	2.0
O=C(N[C@H]1CC[C@@H]2SC[C@@H]3CCCC[C@]312)c1cccs1	9.4
O=C(N[C@H]1CC[C@H]2SC[C@@H]3CCCC[C@]321)c1cccs1	33.3